**Torsional profiles of C=C[C@@H](C)[S@@](C)=O (computed, isolated molecules, the rest relaxed at each angle, atoms numbered as in the SMILES, hydrogens last, from a machine-learned potential, ±0.1 kcal/mol)**

{"c2_c3_s5_c6_angle_degrees": 0, "energy_kcal_per_mol": 4.6}
{"c2_c3_s5_c6_angle_degrees": 15, "energy_kcal_per_mol": 4.1}
{"c2_c3_s5_c6_angle_degrees": 30, "energy_kcal_per_mol": 2.8}
{"c2_c3_s5_c6_angle_degrees": 45, "energy_kcal_per_mol": 1.3}
{"c2_c3_s5_c6_angle_degrees": 60, "energy_kcal_per_mol": 0.3}
{"c2_c3_s5_c6_angle_degrees": 75, "energy_kcal_per_mol": 0.0}
{"c2_c3_s5_c6_angle_degrees": 90, "energy_kcal_per_mol": 0.7}
{"c2_c3_s5_c6_angle_degrees": 105, "energy_kcal_per_mol": 2.2}
{"c2_c3_s5_c6_angle_degrees": 120, "energy_kcal_per_mol": 3.4}
{"c2_c3_s5_c6_angle_degrees": 135, "energy_kcal_per_mol": 3.3}
{"c2_c3_s5_c6_angle_degrees": 150, "energy_kcal_per_mol": 2.3}
{"c2_c3_s5_c6_angle_degrees": 165, "energy_kcal_per_mol": 1.7}
{"c2_c3_s5_c6_angle_degrees": 180, "energy_kcal_per_mol": 1.5}
{"c2_c3_s5_c6_angle_degrees": 195, "energy_kcal_per_mol": 2.3}
{"c2_c3_s5_c6_angle_degrees": 210, "energy_kcal_per_mol": 4.0}
{"c2_c3_s5_c6_angle_degrees": 225, "energy_kcal_per_mol": 6.1}
{"c2_c3_s5_c6_angle_degrees": 240, "energy_kcal_per_mol": 7.2}
{"c2_c3_s5_c6_angle_degrees": 255, "energy_kcal_per_mol": 6.5}
{"c2_c3_s5_c6_angle_degrees": 270, "energy_kcal_per_mol": 4.6}
{"c2_c3_s5_c6_angle_degrees": 285, "energy_kcal_per_mol": 2.6}
{"c2_c3_s5_c6_angle_degrees": 300, "energy_kcal_per_mol": 1.4}
{"c2_c3_s5_c6_angle_degrees": 315, "energy_kcal_per_mol": 1.4}
{"c2_c3_s5_c6_angle_degrees": 330, "energy_kcal_per_mol": 2.5}
{"c2_c3_s5_c6_angle_degrees": 345, "energy_kcal_per_mol": 3.8}